**Reaction enthalpies from bond strengths (calculated, isolated molecules, 298.15 K, bond dissociation enthalpies in kJ/mol, ±2 kJ/mol)**

CC(=O)Oc1c[nH]c(CN)n1 + hydrogen ([H][H]) → NCc1nc(O)c[nH]1 + acetaldehyde (CC=O)
Broken: O-C in CC(=O)Oc1c[nH]c(CN)n1 291, H-H in hydrogen ([H][H]) 435
Formed: O-H in NCc1nc(O)c[nH]1 339, C-H in acetaldehyde (CC=O) 373
ΔH = 726 - 712 = 14 kJ/mol

CC(=O)Oc1c[nH]c(Cc2ccccc2)n1 + methane (C) → CCc1nc(OC(C)=O)c[nH]1 + benzene (c1ccccc1)
Broken: C-C in CC(=O)Oc1c[nH]c(Cc2ccccc2)n1 381, C-H in methane (C) 438
Formed: C-C in CCc1nc(OC(C)=O)c[nH]1 322, C-H in benzene (c1ccccc1) 471
ΔH = 819 - 793 = 26 kJ/mol

CC(=O)Oc1c[nH]c(N)n1 + chloromethane (CCl) → methane (C) + CC(=O)Oc1nc(N)[nH]c1Cl
Broken: H-C in CC(=O)Oc1c[nH]c(N)n1 497, C-Cl in chloromethane (CCl) 350
Formed: H-C in methane (C) 438, C-Cl in CC(=O)Oc1nc(N)[nH]c1Cl 409
ΔH = 847 - 847 = 0 kJ/mol

CC(=O)Oc1c[nH]c(O)n1 + chlorine (ClCl) → CC(=O)OCl + Oc1nc(Cl)c[nH]1
Broken: O-C in CC(=O)Oc1c[nH]c(O)n1 443, Cl-Cl in chlorine (ClCl) 242
Formed: O-Cl in CC(=O)OCl 197, C-Cl in Oc1nc(Cl)c[nH]1 420
ΔH = 685 - 617 = 68 kJ/mol

CC(=O)Oc1c[nH]c([N+](=O)[O-])n1 + hydrogen chloride (Cl) → CC(=O)OCl + O=[N+]([O-])c1ncc[nH]1
Broken: O-C in CC(=O)Oc1c[nH]c([N+](=O)[O-])n1 444, Cl-H in hydrogen chloride (Cl) 431
Formed: O-Cl in CC(=O)OCl 197, C-H in O=[N+]([O-])c1ncc[nH]1 496
ΔH = 875 - 693 = 182 kJ/mol